Bond dissociation enthalpies, computed (gas phase, 298.15 K, some bonds left out, machine-learned potential, ±0.5 kcal/mol)

O=CCCC(=O)[N+](=O)[O-]:

bond  radicals formed                                   bond dissociation enthalpy (kcal/mol)
C-H   O=CC[CH]C(=O)[N+](=O)[O-] + hydrogen atom, [H]    93.3
C-H   O=C[CH]CC(=O)[N+](=O)[O-] + hydrogen atom, [H]    92.6
C-H   O=[C]CCC(=O)[N+](=O)[O-] + hydrogen atom, [H]     90.9
C-C   formyl radical, [CH]=O + [CH2]CC(=O)[N+](=O)[O-]  84.3
C-C   [CH2]C=O + [CH2]C(=O)[N+](=O)[O-]                 77.9
C-N   O=[C]CCC=O + O=[N+][O-]                           51.8

Cc1ccccc1C:

bond  radicals formed                      bond dissociation enthalpy (kcal/mol)
C-H   Cc1c[c]ccc1C + hydrogen atom, [H]    112.7
C-H   Cc1[c]cccc1C + hydrogen atom, [H]    112.3
C-C   methyl radical, [CH3] + Cc1[c]cccc1  103.2
C-H   [CH2]c1ccccc1C + hydrogen atom, [H]  89.5

N#Cc1csc(F)n1:

bond  radicals formed                       bond dissociation enthalpy (kcal/mol)
C-C   [C]#N + Fc1n[c]cs1                    132.3
C-F   N#Cc1cs[c]n1 + fluorine atom, [F]     123.0
C-H   N#Cc1[c]sc(F)n1 + hydrogen atom, [H]  120.2